Calculated reaction energies (gas phase, 298.15 K, from a machine-learned potential, ±0.7 kcal/mol)

reaction: heat of reaction (kcal/mol)
O=[N+]([O-])c1c[nH]c(Cc2ccccc2)n1 + O[N+](=O)[O-] -> O=[N+]([O-])c1ccc(Cc2nc([N+](=O)[O-])c[nH]2)cc1 + O: -28.9
O=[N+]([O-])c1c[nH]c(Cc2ccccc2)n1 + C -> Cc1ccccc1 + Cc1nc([N+](=O)[O-])c[nH]1: 3.4
O=[N+]([O-])c1c[nH]c(Cl)n1 + 3 [H][H] -> Nc1c[nH]c(Cl)n1 + 2 O: -112.6
O=[N+]([O-])c1c[nH]c(Cl)n1 + ClCl -> O=[N+]([O-])c1nc(Cl)[nH]c1Cl + Cl: -22.5
O=[N+]([O-])c1c[nH]c(O)n1 + 3 [H][H] -> Nc1c[nH]c(O)n1 + 2 O: -110.6
O=[N+]([O-])c1c[nH]c(O)n1 + O[N+](=O)[O-] -> O=[N+]([O-])c1nc(O)[nH]c1[N+](=O)[O-] + O: -18.0
O=[N+]([O-])c1c[nH]c(S)n1 + ClCl -> O=[N+]([O-])c1nc(S)[nH]c1Cl + Cl: -22.7
O=[N+]([O-])c1c[nH]c(S)n1 + 3 [H][H] -> Nc1c[nH]c(S)n1 + 2 O: -111.7
O=[N+]([O-])c1c[nH]c([N+](=O)[O-])n1 + O[N+](=O)[O-] -> O=[N+]([O-])c1nc([N+](=O)[O-])c([N+](=O)[O-])[nH]1 + O: -14.1
O=[N+]([O-])c1c[nH]c([N+](=O)[O-])n1 + 3 [H][H] -> Nc1c[nH]c([N+](=O)[O-])n1 + 2 O: -115.8
O=[N+]([O-])c1nc(-c2ccccc2)c[nH]1 + 3 [H][H] -> Nc1nc(-c2ccccc2)c[nH]1 + 2 O: -115.2
O=[N+]([O-])c1nc(-c2ccccc2)c[nH]1 + ClCl -> O=[N+]([O-])c1nc(-c2ccc(Cl)cc2)c[nH]1 + Cl: -29.3
O=[N+]([O-])c1nc(Br)c[nH]1 + Cl -> O=[N+]([O-])c1nc(Cl)c[nH]1 + Br: 0.9
O=[N+]([O-])c1nc(Br)c[nH]1 + 3 [H][H] -> Nc1nc(Br)c[nH]1 + 2 O: -116.8
O=[N+]([O-])c1nc(C(F)(F)F)c[nH]1 + O[N+](=O)[O-] -> O=[N+]([O-])c1nc(C(F)(F)F)c([N+](=O)[O-])[nH]1 + O: -18.0
O=[N+]([O-])c1nc(C(F)(F)F)c[nH]1 + 3 [H][H] -> Nc1nc(C(F)(F)F)c[nH]1 + 2 O: -118.3